# Bonds broken and formed (computed, isolated molecules, 298.15 K, bond dissociation enthalpies in kJ/mol, ±2 kJ/mol)

CC(C)CC(N)C(C)(C)C + S (hydrogen sulfide) → CC(C)(C)S + CC(C)CCN: ΔH 16.0 kJ/mol
  broken: C-C in CC(C)CC(N)C(C)(C)C 323.3, S-H in S (hydrogen sulfide) 380.5
  formed: C-S in CC(C)(C)S 305.4, C-H in CC(C)CCN 382.4

CC(C)CC(N)CC(=O)O + C (methane) → CC(C)C (isobutane) + CC(N)CC(=O)O: ΔH 8.5 kJ/mol
  broken: C-C in CC(C)CC(N)CC(=O)O 368.6, C-H in C (methane) 438.0
  formed: C-C in CC(C)C (isobutane) 369.2, C-H in CC(N)CC(=O)O 428.9

CC(C)CC(N)Cc1ccccc1 + O (water) → NO (hydroxylamine) + CC(C)CCCc1ccccc1: ΔH 179.8 kJ/mol
  broken: N-C in CC(C)CC(N)Cc1ccccc1 361.8, O-H in O (water) 496.4
  formed: N-O in NO (hydroxylamine) 265.9, C-H in CC(C)CCCc1ccccc1 412.5